Calculated bonds broken and formed (isolated molecules, 298.15 K, bond dissociation enthalpies in kJ/mol, machine-learned potential, ±2 kJ/mol):

CSC1CN(C)CCO1 + methane, C -> CCN1CCOC(SC)C1 + hydrogen, [H][H]: ΔH 48.9 kJ/mol
  broken: C-H in CSC1CN(C)CCO1 391.8, C-H in methane, C 438.0
  formed: C-C in CCN1CCOC(SC)C1 345.5, H-H in hydrogen, [H][H] 435.4